## Computed enthalpies of homolysis (gas phase, 298.15 K, ±0.6 kcal/mol)

### CC(C)(C)C1(B(O)O)CCCC1CO

{"bond": "C-C", "radicals_formed": "[CH3] + C[C](C)C1(B(O)O)CCCC1CO", "enthalpy_of_homolysis_kcal_per_mol": 81.8}
{"bond": "C-C", "radicals_formed": "C[C](C)C + OCC1CCC[C]1B(O)O", "enthalpy_of_homolysis_kcal_per_mol": 66.1}
{"bond": "C-B", "radicals_formed": "CC(C)(C)[C]1CCCC1CO + O[B]O", "enthalpy_of_homolysis_kcal_per_mol": 89.6}
{"bond": "B-O", "radicals_formed": "CC(C)(C)C1([B]O)CCCC1CO + [OH]", "enthalpy_of_homolysis_kcal_per_mol": 147.4}
{"bond": "C-C", "radicals_formed": "CC(C)(C)C1(B(O)O)[CH]CCC1 + [CH2]O", "enthalpy_of_homolysis_kcal_per_mol": 79.4}
{"bond": "C-O", "radicals_formed": "[CH2]C1CCCC1(B(O)O)C(C)(C)C + [OH]", "enthalpy_of_homolysis_kcal_per_mol": 93.0}
{"bond": "C-H", "radicals_formed": "[CH2]C(C)(C)C1(B(O)O)CCCC1CO + [H]", "enthalpy_of_homolysis_kcal_per_mol": 100.3}
{"bond": "O-H", "radicals_formed": "CC(C)(C)C1(B([O])O)CCCC1CO + [H]", "enthalpy_of_homolysis_kcal_per_mol": 112.3}
{"bond": "C-H", "radicals_formed": "CC(C)(C)C1(B(O)O)[CH]CCC1CO + [H]", "enthalpy_of_homolysis_kcal_per_mol": 91.6}
{"bond": "C-H", "radicals_formed": "CC(C)(C)C1(B(O)O)C[CH]CC1CO + [H]", "enthalpy_of_homolysis_kcal_per_mol": 95.7}
{"bond": "C-H", "radicals_formed": "CC(C)(C)C1(B(O)O)CC[CH]C1CO + [H]", "enthalpy_of_homolysis_kcal_per_mol": 96.9}
{"bond": "C-H", "radicals_formed": "CC(C)(C)C1(B(O)O)CCC[C]1CO + [H]", "enthalpy_of_homolysis_kcal_per_mol": 90.4}
{"bond": "C-H", "radicals_formed": "CC(C)(C)C1(B(O)O)CCCC1[CH]O + [H]", "enthalpy_of_homolysis_kcal_per_mol": 91.3}
{"bond": "O-H", "radicals_formed": "CC(C)(C)C1(B(O)O)CCCC1C[O] + [H]", "enthalpy_of_homolysis_kcal_per_mol": 105.6}

### CC(C)(C)C1(C#N)CCCCCCS1

{"bond": "C-C", "radicals_formed": "[CH3] + C[C](C)C1(C#N)CCCCCCS1", "enthalpy_of_homolysis_kcal_per_mol": 83.0}
{"bond": "C-C", "radicals_formed": "C[C](C)C + N#C[C]1CCCCCCS1", "enthalpy_of_homolysis_kcal_per_mol": 64.8}
{"bond": "C-C", "radicals_formed": "CC(C)(C)[C]1CCCCCCS1 + [C]#N", "enthalpy_of_homolysis_kcal_per_mol": 110.2}
{"bond": "C-H", "radicals_formed": "[CH2]C(C)(C)C1(C#N)CCCCCCS1 + [H]", "enthalpy_of_homolysis_kcal_per_mol": 100.8}
{"bond": "C-H", "radicals_formed": "CC(C)(C)C1(C#N)[CH]CCCCCS1 + [H]", "enthalpy_of_homolysis_kcal_per_mol": 92.1}
{"bond": "C-H", "radicals_formed": "CC(C)(C)C1(C#N)C[CH]CCCCS1 + [H]", "enthalpy_of_homolysis_kcal_per_mol": 93.2}
{"bond": "C-H", "radicals_formed": "CC(C)(C)C1(C#N)CC[CH]CCCS1 + [H]", "enthalpy_of_homolysis_kcal_per_mol": 92.9}
{"bond": "C-H", "radicals_formed": "CC(C)(C)C1(C#N)CCC[CH]CCS1 + [H]", "enthalpy_of_homolysis_kcal_per_mol": 95.9}
{"bond": "C-H", "radicals_formed": "CC(C)(C)C1(C#N)CCCC[CH]CS1 + [H]", "enthalpy_of_homolysis_kcal_per_mol": 94.0}
{"bond": "C-H", "radicals_formed": "CC(C)(C)C1(C#N)CCCCC[CH]S1 + [H]", "enthalpy_of_homolysis_kcal_per_mol": 91.1}